Computed conformers of CC[C@@H]1CCC[C@@H]1F (isolated molecules, atoms numbered as in the SMILES, hydrogens last, ±0.4 kJ/mol)

conformer: shape; energy above the lowest (kJ/mol)
1: C1-C2-C3-C4 -178°; 0.0
2: C1-C2-C3-C4 -73°; 8.8
3: C1-C2-C3-C4 -163°; 12.2
4: C1-C2-C3-C4 61°; 13.9